Relaxed molecules: computed positions (nm); atoms in the order of the SMILES, hydrogens last

**OOC/C=C/C1CC1**

C4=C5 E: C3 and C6 on opposite sides

Positions:
O1 0.2233 0.0716 -0.2525
O2 0.2964 0.0417 -0.1314
C3 0.2216 -0.0578 -0.0618
C4 0.0961 -0.0022 -0.0030
C5 -0.0256 -0.0383 -0.0441
C6 -0.1539 0.0109 0.0106
C7 -0.1616 0.0805 0.1432
C8 -0.2153 -0.0591 0.1296
H9 0.1605 0.1377 -0.2208
H10 0.2910 -0.0905 0.0157
H11 0.2007 -0.1411 -0.1289
H12 0.1079 0.0728 0.0744
H13 -0.0332 -0.1118 -0.1237
H14 -0.2251 0.0431 -0.0642
H15 -0.2324 0.1613 0.1531
H16 -0.0704 0.0933 0.1991
H17 -0.1577 -0.1388 0.1742
H18 -0.3223 -0.0733 0.1304

**C#CC/C(O)=C\C#CC**

C4=C6 E: O5 and C7 on opposite sides

Positions:
C1 -0.1675 0.3472 -0.0195
C2 -0.1290 0.2375 0.0120
C3 -0.0736 0.1089 0.0540
C4 0.0771 0.1100 0.0529
O5 0.1379 0.2247 0.0922
C6 0.1518 0.0029 0.0223
C7 0.0959 -0.1226 -0.0141
C8 0.0506 -0.2303 -0.0454
C9 -0.0031 -0.3607 -0.0831
H10 -0.2047 0.4424 -0.0487
H11 -0.1091 0.0286 -0.0103
H12 -0.1083 0.0872 0.1554
H13 0.0747 0.2971 0.0848
H14 0.2594 0.0126 0.0271
H15 0.0577 -0.4062 -0.1609
H16 -0.1047 -0.3510 -0.1209
H17 -0.0050 -0.4282 0.0023

**CP(C)CC(=O)/C=C(/O)F**

C7=C8 Z: C5 and F10 on the same side

Positions:
C1 0.1217 0.1267 0.2035
P2 0.0955 0.0667 0.0320
C3 0.2322 -0.0551 0.0216
C4 -0.0443 -0.0508 0.0674
C5 -0.0756 -0.1331 -0.0547
O6 -0.0325 -0.2469 -0.0643
C7 -0.1523 -0.0772 -0.1667
C8 -0.2098 0.0431 -0.1751
O9 -0.2774 0.0856 -0.2815
F10 -0.2079 0.1342 -0.0782
H11 0.1312 0.0444 0.2744
H12 0.2125 0.1868 0.2066
H13 0.0383 0.1903 0.2333
H14 0.2195 -0.1169 -0.0672
H15 0.3267 -0.0017 0.0130
H16 0.2354 -0.1202 0.1090
H17 -0.1297 0.0088 0.0989
H18 -0.0156 -0.1196 0.1470
H19 -0.1630 -0.1409 -0.2530
H20 -0.3053 0.1763 -0.2662

**NC(=O)[C@@H]1CCCC1=O**

Positions:
N1 0.0041 -0.2008 -0.1913
C2 -0.0359 -0.0726 -0.1729
O3 -0.0624 0.0038 -0.2637
C4 -0.0521 -0.0313 -0.0273
C5 -0.0723 0.1183 -0.0055
C6 -0.0252 0.1413 0.1387
C7 0.0974 0.0512 0.1514
C8 0.0655 -0.0680 0.0637
O9 0.1222 -0.1748 0.0652
H10 0.0501 -0.2476 -0.1147
H11 0.0267 -0.2276 -0.2855
H12 -0.1374 -0.0876 0.0122
H13 -0.0091 0.1728 -0.0757
H14 -0.1747 0.1496 -0.0230
H15 -0.0036 0.2457 0.1595
H16 -0.1024 0.1087 0.2088
H17 0.1235 0.0196 0.2521
H18 0.1854 0.0993 0.1077